Reaction enthalpies from bond strengths, computed (isolated molecules, 298.15 K, bond dissociation enthalpies in kJ/mol, ±2 kJ/mol)

NNC1(S)CCNCC1 + [H][H] -> S + NNC1CCNCC1; broken S-C in NNC1(S)CCNCC1 292, H-H in [H][H] 435; formed S-H in S 380, C-H in NNC1CCNCC1 384; ΔH 727 - 764 = -37 kJ/mol